Bond strengths, calculated (gas phase, 298.15 K, ±0.5 kcal/mol)

CN(C)Cn1ncnn1:

bond	radicals formed	bond dissociation enthalpy (kcal/mol)
C-N	C[N]C + [CH2]n1ncnn1	78.2
C-N	[CH3] + C[N]Cn1ncnn1	82.6
C-H	CN(C)[CH]n1ncnn1 + [H]	93.1
C-H	[CH2]N(C)Cn1ncnn1 + [H]	94.1
C-N	[CH2]N(C)C + C1=N[N]N=N1	97.3
C-H	CN(C)Cn1n[c]nn1 + [H]	121.1

CC(=O)Nc1c[nH]c2cc(C(C)=O)ccc12:

bond	radicals formed	bond dissociation enthalpy (kcal/mol)
C-N	C[C]=O + CC(=O)c1ccc2c([NH])c[nH]c2c1	79.8
C-C	CC(=O)Nc1c[nH]c2cc([C]=O)ccc12 + [CH3]	84.5
N-H	CC(=O)NC1=C[N]c2cc(C(C)=O)ccc21 + [H]	86.9
C-C	[CH3] + CC(=O)c1ccc2c(N[C]=O)c[nH]c2c1	89.3
N-H	CC(=O)[N]c1c[nH]c2cc(C(C)=O)ccc12 + [H]	89.3
C-H	[CH2]C(=O)c1ccc2c(NC(C)=O)c[nH]c2c1 + [H]	96.7
C-H	[CH2]C(=O)Nc1c[nH]c2cc(C(C)=O)ccc12 + [H]	97.8
C-C	CC(=O)Nc1c[nH]c2c[c]ccc12 + C[C]=O	99.3
C-H	CC(=O)Nc1c[nH]c2cc(C(C)=O)[c]cc12 + [H]	112.4
C-H	CC(=O)Nc1c[nH]c2cc(C(C)=O)c[c]c12 + [H]	112.6
C-H	CC(=O)Nc1c[nH]c2[c]c(C(C)=O)ccc12 + [H]	113.0
C-N	CC([NH])=O + CC(=O)c1ccc2[c]c[nH]c2c1	116.2
C-H	CC(=O)Nc1[c][nH]c2cc(C(C)=O)ccc12 + [H]	118.1

Nn1cccc1:

bond	radicals formed	bond dissociation enthalpy (kcal/mol)
N-N	[NH2] + C1=C[N]C=C1	59.6
N-H	[NH]n1cccc1 + [H]	83.9
C-H	Nn1c[c]cc1 + [H]	118.8
C-H	Nn1[c]ccc1 + [H]	120.1